**Conformers (calculated, isolated molecules, atoms numbered as in the SMILES, hydrogens last, machine-learned potential, ±0.1 kcal/mol)**

CC(C)(C)[C@@H]1CC[C@H](S)C1=O:

conformer: shape | relative energy (kcal/mol)
1: C1-C2-C5-C6 -48°; C7-C8-S9-H27 -164° | 0.00
2: C1-C2-C5-C6 178°; C7-C8-S9-H27 -159° | 1.90
3: C1-C2-C5-C6 -167°; C7-C8-S9-H27 52° | 2.11
4: C1-C2-C5-C6 179°; C7-C8-S9-H27 53° | 3.63

OB(O)c1n[nH]c2c1CCS2:

1: H12-O1-B2-O3 180°; O1-B2-O3-H13 0°; O1-B2-C4-N5 2° | 0.00
2: H12-O1-B2-O3 -179°; O1-B2-O3-H13 -180°; O1-B2-C4-N5 -179° | 3.02

CS[C@@](N)(C#N)Cc1cccs1:

1: C1-S2-C3-N4 -61°; S2-C3-N4-H16 -179°; S2-C3-C7-C8 178°; C3-C7-C8-C9 83° | 0.00
2: C1-S2-C3-N4 -176°; S2-C3-N4-H16 -64°; S2-C3-C7-C8 64°; C3-C7-C8-C9 86° | 0.23
3: C1-S2-C3-N4 -67°; S2-C3-N4-H16 -54°; S2-C3-C7-C8 62°; C3-C7-C8-C9 -95° | 0.45
4: C1-S2-C3-N4 60°; S2-C3-N4-H16 61°; S2-C3-C7-C8 -178°; C3-C7-C8-C9 81° | 0.55
5: C1-S2-C3-N4 -172°; S2-C3-N4-H16 -63°; S2-C3-C7-C8 64°; C3-C7-C8-C9 -91° | 0.73

NCc1nccc(CO)n1:

1: H11-N1-C2-C3 -56°; N1-C2-C3-N4 0°; C6-C7-C8-O9 -180°; C7-C8-O9-H19 -1°; hydrogen bond O9-H···N10 2.00 Å | 0.00
2: H11-N1-C2-C3 -59°; N1-C2-C3-N4 88°; C6-C7-C8-O9 -177°; C7-C8-O9-H19 -4°; hydrogen bond O9-H···N10 2.00 Å | 0.47
3: H11-N1-C2-C3 -165°; N1-C2-C3-N4 29°; C6-C7-C8-O9 179°; C7-C8-O9-H19 2°; hydrogen bond O9-H···N10 2.00 Å | 0.65
4: H11-N1-C2-C3 -55°; N1-C2-C3-N4 -149°; C6-C7-C8-O9 -178°; C7-C8-O9-H19 -4°; hydrogen bond O9-H···N10 2.00 Å | 1.23
5: H11-N1-C2-C3 -49°; N1-C2-C3-N4 33°; C6-C7-C8-O9 0°; C7-C8-O9-H19 -178° | 1.56

O=[N+]([O-])c1cccc(CCC(F)(F)F)c1:

1: O1-N2-C4-C5 2°; C7-C8-C9-C10 90°; C8-C9-C10-C11 -179°; C9-C10-C11-F12 -180° | 0.00
2: O1-N2-C4-C5 2°; C7-C8-C9-C10 106°; C8-C9-C10-C11 -70°; C9-C10-C11-F12 -54° | 0.74
3: O1-N2-C4-C5 0°; C7-C8-C9-C10 180°; C8-C9-C10-C11 -180°; C9-C10-C11-F12 61° | 0.87
4: O1-N2-C4-C5 -180°; C7-C8-C9-C10 -72°; C8-C9-C10-C11 -68°; C9-C10-C11-F12 69° | 1.09

C=C(C)CC(=O)/N=C/C(C)(C)C:

1: C1-C2-C4-C5 114°; C2-C4-C5-O6 115°; C4-C5-N7-C8 121°; N7-C8-C9-C10 120° | 0.00
2: C1-C2-C4-C5 -116°; C2-C4-C5-O6 -115°; C4-C5-N7-C8 -123°; N7-C8-C9-C10 121° | 0.01
3: C1-C2-C4-C5 -116°; C2-C4-C5-O6 -124°; C4-C5-N7-C8 -126°; N7-C8-C9-C10 123° | 0.07
4: C1-C2-C4-C5 115°; C2-C4-C5-O6 -11°; C4-C5-N7-C8 -134°; N7-C8-C9-C10 1° | 0.47
5: C1-C2-C4-C5 107°; C2-C4-C5-O6 46°; C4-C5-N7-C8 131°; N7-C8-C9-C10 2° | 1.04